**Calculated conformers (gas phase, atoms numbered as in the SMILES, hydrogens last, ±0.004 eV)**

CC(C)[C@H]1CN[C@H]1CN

{"conformer": "1", "shape": "C1-C2-C4-C5 62°; N6-C7-C8-N9 -63°; C7-C8-N9-H24 177°", "relative_energy_ev": 0.000}
{"conformer": "2", "shape": "C1-C2-C4-C5 -178°; N6-C7-C8-N9 44°; C7-C8-N9-H24 -60°", "relative_energy_ev": 0.035}
{"conformer": "3", "shape": "C1-C2-C4-C5 -175°; N6-C7-C8-N9 -171°; C7-C8-N9-H24 -179°", "relative_energy_ev": 0.067}
{"conformer": "4", "shape": "C1-C2-C4-C5 -172°; N6-C7-C8-N9 46°; C7-C8-N9-H24 -41°", "relative_energy_ev": 0.073}
{"conformer": "5", "shape": "C1-C2-C4-C5 88°; N6-C7-C8-N9 -60°; C7-C8-N9-H24 68°", "relative_energy_ev": 0.085}

CC(C)[C@H]1CN[C@@H]1CN

{"conformer": "1", "shape": "C1-C2-C4-C5 -169°; N6-C7-C8-N9 -54°; C7-C8-N9-H24 173°", "relative_energy_ev": 0.000}
{"conformer": "2", "shape": "C1-C2-C4-C5 69°; N6-C7-C8-N9 63°; C7-C8-N9-H24 176°", "relative_energy_ev": 0.012}
{"conformer": "3", "shape": "C1-C2-C4-C5 68°; N6-C7-C8-N9 -51°; C7-C8-N9-H24 -71°", "relative_energy_ev": 0.015}
{"conformer": "4", "shape": "C1-C2-C4-C5 -53°; N6-C7-C8-N9 -54°; C7-C8-N9-H24 173°", "relative_energy_ev": 0.078}
{"conformer": "5", "shape": "C1-C2-C4-C5 -52°; N6-C7-C8-N9 62°; C7-C8-N9-H24 -67°", "relative_energy_ev": 0.088}